Computed binding of pairs of molecules (isolated molecules, best geometry found, against the relaxed molecules far apart, ±0.004 eV)

pair,binding energy (eV)
CCCC with ClCl,0.079

16
CCCC and ClCl, binding energy 0.079 eV
C -1.320 0.114 -1.396
C -0.278 0.754 -0.492
C 0.831 -0.214 -0.104
C 1.849 0.409 0.840
H -1.788 -0.739 -0.903
H -0.863 -0.249 -2.318
H -2.106 0.817 -1.667
H -0.758 1.129 0.415
H 0.163 1.622 -0.989
H 0.389 -1.097 0.362
H 1.332 -0.563 -1.010
H 2.324 1.277 0.381
H 1.368 0.743 1.760
H 2.632 -0.297 1.110
Cl -1.973 -0.938 2.387
Cl -1.800 -2.766 1.625